# Calculated electron affinities of radicals (isolated molecules, 298.15 K, from a machine-learned potential, ±2 kJ/mol)

{"radical": "[O]Cc1c[nH]c2cc(Cc3ccccc3)ccc12", "anion": "[O-]Cc1c[nH]c2cc(Cc3ccccc3)ccc12", "electron_affinity_kj_per_mol": 199}
{"radical": "OCC1=C[N]c2cc(Cc3ccccc3)ccc21", "anion": "OCc1c[n-]c2cc(Cc3ccccc3)ccc12", "electron_affinity_kj_per_mol": 263}
{"radical": "CCC1[CH]C(=O)N(C(C)C)C1", "anion": "CCC1[CH-]C(=O)N(C(C)C)C1", "electron_affinity_kj_per_mol": 145}
{"radical": "CN(C)C1=Cc2cccc(C(=O)O)c2[N]1", "anion": "CN(C)c1cc2cccc(C(=O)O)c2[n-]1", "electron_affinity_kj_per_mol": 296}
{"radical": "C=Cc1cnccc1[O]", "anion": "C=Cc1cnccc1[O-]", "electron_affinity_kj_per_mol": 292}
{"radical": "CCCC[C](Cl)S(C)(=O)=O", "anion": "CCCC[C-](Cl)S(C)(=O)=O", "electron_affinity_kj_per_mol": 211}
{"radical": "[CH2]S(=O)(=O)C(Cl)CCCC", "anion": "[CH2-]S(=O)(=O)C(Cl)CCCC", "electron_affinity_kj_per_mol": 247}
{"radical": "[NH]Cc1ccc2nc(C(N)=O)[nH]c2c1", "anion": "[NH-]Cc1ccc2nc(C(N)=O)[nH]c2c1", "electron_affinity_kj_per_mol": 117}
{"radical": "[NH]C(=O)c1nc2ccc(CN)cc2[nH]1", "anion": "[NH-]C(=O)c1nc2ccc(CN)cc2[nH]1", "electron_affinity_kj_per_mol": 331}
{"radical": "NCc1ccc2c(c1)[N]C(C(N)=O)=N2", "anion": "NCc1ccc2nc(C(N)=O)[n-]c2c1", "electron_affinity_kj_per_mol": 348}
{"radical": "O=C[C](c1ccccc1)C(F)(F)F", "anion": "O=C[C-](c1ccccc1)C(F)(F)F", "electron_affinity_kj_per_mol": 280}
{"radical": "COCN([CH]S(C)(=O)=O)C=O", "anion": "COCN(C=O)[CH-]S(C)(=O)=O", "electron_affinity_kj_per_mol": 235}
{"radical": "[CH2]S(=O)(=O)CN(C=O)COC", "anion": "[CH2-]S(=O)(=O)CN(C=O)COC", "electron_affinity_kj_per_mol": 254}